Relaxed molecules, computed positions (Å). Atoms in the order of the SMILES, hydrogens last

{"atoms": ["N", "C", "N", "C", "C", "O", "H", "H", "H", "H", "H", "H", "H", "H"],
 "positions": [[-0.357, -0.945, 1.194], [-0.716, 0.027, 0.443], [-1.916, 0.699, 0.527], [0.187, 0.497, -0.666], [1.342, -0.454, -0.938], [2.21, -0.569, 0.166], [-1.059, -1.158, 1.898], [-2.422, 0.633, 1.392], [-1.976, 1.593, 0.072], [0.584, 1.478, -0.392], [-0.408, 0.628, -1.573], [0.942, -1.431, -1.224], [1.934, -0.073, -1.769], [1.654, -0.927, 0.871]]}

SMILES: N=C(N)CCO


{"atoms": ["C", "C", "O", "C", "C", "C", "N", "O", "O", "C", "C", "O", "H", "H", "H", "H", "H", "H", "H", "H", "H", "H", "H", "H", "H"],
 "positions": [[-2.673, -0.134, 2.133], [-2.309, -0.668, 0.776], [-3.058, -0.576, -0.172], [-0.958, -1.346, 0.669], [-0.409, -1.403, -0.744], [0.249, -0.111, -1.181], [-0.594, 1.019, -0.932], [0.666, -0.291, -2.495], [1.426, 0.031, -0.323], [2.251, 1.048, -0.581], [3.392, 1.091, 0.389], [2.094, 1.832, -1.493], [-2.077, 0.762, 2.311], [-3.728, 0.118, 2.17], [-2.422, -0.853, 2.913], [-0.255, -0.861, 1.347], [-1.104, -2.361, 1.053], [0.339, -2.186, -0.843], [-1.213, -1.614, -1.447], [-1.509, 0.848, -1.33], [-0.198, 1.854, -1.344], [1.101, 0.527, -2.762], [3.004, 1.211, 1.398], [3.936, 0.15, 0.352], [4.047, 1.917, 0.138]]}

SMILES: CC(=O)CC[C@](N)(O)OC(C)=O


{"atoms": ["C", "C", "C", "C", "C", "C", "C", "C", "O", "H", "H", "H", "H", "H", "H", "H", "H", "H", "H", "H", "H", "H", "H"],
 "positions": [[1.657, 0.854, -1.555], [1.015, -0.175, -0.619], [2.09, -0.732, 0.32], [0.422, -1.31, -1.443], [-0.018, 0.53, 0.218], [-1.327, 0.278, 0.267], [-2.285, 1.014, 1.158], [-2.761, 0.097, 2.258], [-3.899, -0.279, 2.392], [2.455, 0.392, -2.136], [2.088, 1.68, -0.988], [0.92, 1.264, -2.245], [1.666, -1.476, 0.996], [2.887, -1.206, -0.256], [2.532, 0.063, 0.92], [-0.035, -2.066, -0.805], [1.209, -1.793, -2.025], [-0.332, -0.943, -2.14], [0.372, 1.337, 0.837], [-1.753, -0.516, -0.336], [-3.156, 1.371, 0.611], [-1.775, 1.862, 1.621], [-1.969, -0.248, 2.948]]}

SMILES: CC(C)(C)/C=C/CC=O


{"atoms": ["C", "C", "C", "C", "C", "S", "O", "C", "C", "C", "C", "H", "H", "H", "H", "H", "H", "H", "H", "H", "H", "H", "H", "H", "H", "H", "H"],
 "positions": [[1.765, 1.889, -0.046], [2.591, 0.659, 0.301], [3.874, 0.615, -0.518], [1.795, -0.634, 0.073], [0.537, -0.673, 0.893], [0.512, -0.913, 2.509], [-0.528, -0.449, 0.131], [-1.821, -0.391, 0.763], [-2.832, -0.146, -0.304], [-3.312, -1.309, -1.121], [-4.218, -0.689, -0.095], [2.351, 2.797, 0.098], [0.874, 1.964, 0.576], [1.446, 1.855, -1.089], [2.848, 0.694, 1.362], [3.646, 0.579, -1.585], [4.474, -0.26, -0.271], [4.478, 1.504, -0.337], [2.412, -1.487, 0.353], [1.53, -0.718, -0.983], [-2.0, -1.337, 1.277], [-1.799, 0.399, 1.514], [-2.752, 0.807, -0.807], [-2.887, -2.275, -0.897], [-3.532, -1.137, -2.163], [-5.046, -0.093, -0.441], [-4.405, -1.247, 0.812]]}

SMILES: CC(C)CC(=S)OCC1CC1